Reaction enthalpies from bond strengths, computed (isolated molecules, 298.15 K, bond dissociation enthalpies in kJ/mol, ±2 kJ/mol)

COC(C)(O)CO + Cl -> CCl + COC(O)CO: ΔH 52.0 kJ/mol
  broken: C-C in COC(C)(O)CO 380.6, Cl-H in Cl 431.1
  formed: C-Cl in CCl 349.7, C-H in COC(O)CO 410.0

COc1ccc2ccc(CO)nc2c1 + OO -> OCc1ccc2ccc(O)cc2n1 + COO: ΔH -12.5 kJ/mol
  broken: C-O in COc1ccc2ccc(CO)nc2c1 432.9, O-O in OO 209.5
  formed: C-O in OCc1ccc2ccc(O)cc2n1 470.6, O-O in COO 184.3